**Bonds broken and formed (calculated, gas phase, 298.15 K, bond dissociation enthalpies in kcal/mol, from a machine-learned potential, ±0.7 kcal/mol)**

N#Cc1ccc(CCC(Br)C2CCC2)cc1 + ClCl -> Cl + N#Cc1ccc(CCC(Br)C2CCC2)cc1Cl; broken H-C in N#Cc1ccc(CCC(Br)C2CCC2)cc1 114.4, Cl-Cl in ClCl 57.8; formed H-Cl in Cl 103.0, C-Cl in N#Cc1ccc(CCC(Br)C2CCC2)cc1Cl 95.5; ΔH 172.2 - 198.5 = -26.3 kcal/mol